**Tautomers, computed (gas phase, 298.15 K, ±0.4 kcal/mol)**

tautomer A       tautomer B       ΔH (A to B) (kcal/mol)  ΔG (A to B) (kcal/mol)
COC(=O)C(O)=CCO  COC(=O)C(=O)CCO  -3.5                    -3.4